Calculated heats of reaction (isolated molecules, 298.15 K, ±0.03 eV)

| reaction | reaction enthalpy (eV) | Gibbs energy of reaction (eV) | log10 K |
| --- | --- | --- | --- |
| O=CC=NCC(F)(F)F + [H][H] (hydrogen) ⇌ OCC=NCC(F)(F)F | -0.917 | -0.533 | 9.0 |
| OCC=NC(Cl)C(F)(F)F + Cl (hydrogen chloride) ⇌ OCC=NCC(F)(F)F + ClCl (chlorine) | 1.172 | 1.137 | -19.2 |
| OC(Cl)C=NCC(F)(F)F + Cl (hydrogen chloride) ⇌ OCC=NCC(F)(F)F + ClCl (chlorine) | 1.384 | 1.349 | -22.8 |
| OCCNCC(F)(F)F ⇌ OCC=NCC(F)(F)F + [H][H] (hydrogen) | 0.931 | 0.543 | -9.2 |
| CCN=CCO + FC(F)F (fluoroform) ⇌ OCC=NCC(F)(F)F + C (methane) | -0.272 | -0.201 | 3.4 |
| CC(F)(F)F + CN=CCO ⇌ OCC=NCC(F)(F)F + C (methane) | 0.014 | 0.067 | -1.1 |
| CC(=O)N=CC(=O)O + N (ammonia) ⇌ CC(=O)N=CC(N)=O + O (water) | -0.215 | -0.237 | 4.0 |
| C=NC(C)=O + CC(N)=O (acetamide) ⇌ CC(=O)N=CC(N)=O + C (methane) | -0.289 | -0.155 | 2.6 |
| NC(=O)C=NC(=O)CCl + Cl (hydrogen chloride) ⇌ CC(=O)N=CC(N)=O + ClCl (chlorine) | 1.021 | 0.993 | -16.8 |
| CC(=O)NCC(N)=O ⇌ CC(=O)N=CC(N)=O + [H][H] (hydrogen) | 1.563 | 1.164 | -19.7 |
| C=C(CCBr)OC(F)(F)F ⇌ C=CC(=C)OC(F)(F)F + Br (hydrogen bromide) | 0.621 | 0.153 | -2.6 |
| C=C(CC)OC(F)(F)F ⇌ C=CC(=C)OC(F)(F)F + [H][H] (hydrogen) | 1.237 | 0.870 | -14.7 |
| C=CC(Br)(CBr)OC(F)(F)F ⇌ C=CC(=C)OC(F)(F)F + BrBr (bromine) | 0.820 | 0.324 | -5.5 |
| C=CC1(OC(F)(F)F)CC=CCC1 ⇌ C=CC(=C)OC(F)(F)F + C=CC=C (1,3-butadiene) | 1.583 | 0.927 | -15.7 |
| C=CC(CCl)OC(F)(F)F ⇌ C=CC(=C)OC(F)(F)F + Cl (hydrogen chloride) | 0.414 | -0.025 | 0.4 |
| C=C(CCO)OC(F)(F)F ⇌ C=CC(=C)OC(F)(F)F + O (water) | 0.265 | -0.200 | 3.4 |
| C=CC(C)(Br)OC(F)(F)F ⇌ C=CC(=C)OC(F)(F)F + Br (hydrogen bromide) | 0.513 | 0.036 | -0.6 |
| C=CC(C)(O)OC(F)(F)F ⇌ C=CC(=C)OC(F)(F)F + O (water) | 0.638 | 0.137 | -2.3 |